Proton affinities (computed, isolated molecules, 298.15 K, from a machine-learned potential, ±0.6 kcal/mol):

O=C(Nc1ccco1)c1cc(N=Cc2ccccc2)co1

ion formed	atom	proton affinity (kcal/mol)
O=C(Nc1ccco1)c1cc([NH+]=Cc2ccccc2)co1	N	221.1
[OH+]=C(Nc1ccco1)c1cc(N=Cc2ccccc2)co1	O	213.4

O=C(Nc1ccco1)c1ccccc1

ion formed	atom	proton affinity (kcal/mol)
[OH+]=C(Nc1ccco1)c1ccccc1	O	215.2

O=C(Nc1ccncc1)C1(C=NO)CCCN1C#Cn1ncnn1

ion formed	atom	proton affinity (kcal/mol)
O=C(Nc1cc[nH+]cc1)C1(C=NO)CCCN1C#Cn1ncnn1	N	237.1
O=C(Nc1ccncc1)C1(C=NO)CCCN1C#Cn1nc[nH+]n1	N	214.4
O=C(Nc1ccncc1)C1(C=NO)CCCN1C#Cn1ncn[nH+]1	N	214.2
ON=CC1(C(=[OH+])Nc2ccncc2)CCCN1C#Cn1ncnn1	O	213.9
O=C(Nc1ccncc1)C1(C=NO)CCCN1C#Cn1nnc[nH+]1	N	212.8
O=C(Nc1ccncc1)C1(C=[NH+]O)CCCN1C#Cn1ncnn1	N	211.1
O=C(Nc1ccncc1)C1(C=NO)CCC[NH+]1C#Cn1ncnn1	N	207.5

O=C(Nc1ccncc1)Nc1cncnc1

ion formed	atom	proton affinity (kcal/mol)
O=C(Nc1cc[nH+]cc1)Nc1cncnc1	N	230.2
O=C(Nc1ccncc1)Nc1cnc[nH+]c1	N	219.9
[OH+]=C(Nc1ccncc1)Nc1cncnc1	O	206.8

O=C(Nc1ccncn1)c1ccccc1

ion formed	atom	proton affinity (kcal/mol)
O=C(Nc1cc[nH+]cn1)c1ccccc1	N	224.3
O=C(Nc1ccnc[nH+]1)c1ccccc1	N	223.4
[OH+]=C(Nc1ccncn1)c1ccccc1	O	218.8

O=C(Nc1ccnnc1)C1CCCCOC1

ion formed	atom	proton affinity (kcal/mol)
O=C(Nc1cc[nH+]nc1)C1CCCCOC1	N	235.3
O=C(Nc1ccn[nH+]c1)C1CCCCOC1	N	233.8
[OH+]=C(Nc1ccnnc1)C1CCCCOC1	O	215.4

O=C(Nc1ccnnc1)c1ccnc2ccnnc12

ion formed	atom	proton affinity (kcal/mol)
O=C(Nc1cc[nH+]nc1)c1ccnc2ccnnc12	N	232.8
O=C(Nc1ccn[nH+]c1)c1ccnc2ccnnc12	N	229.7
O=C(Nc1ccnnc1)c1ccnc2ccn[nH+]c12	N	214.5
O=C(Nc1ccnnc1)c1ccnc2cc[nH+]nc12	N	208.1
O=C(Nc1ccnnc1)c1cc[nH+]c2ccnnc12	N	206.0

O=C(Nc1ccnnc1C(F)(F)F)c1ccccc1

ion formed	atom	proton affinity (kcal/mol)
O=C(Nc1cc[nH+]nc1C(F)(F)F)c1ccccc1	N	222.8
O=C(Nc1ccn[nH+]c1C(F)(F)F)c1ccccc1	N	216.1
[OH+]=C(Nc1ccnnc1C(F)(F)F)c1ccccc1	O	202.4

O=C(Nc1ccno1)n1nc(O)nc1OC(F)(F)F

ion formed	atom	proton affinity (kcal/mol)
O=C(Nc1cc[nH+]o1)n1nc(O)nc1OC(F)(F)F	N	208.4
O=C(Nc1ccno1)n1[nH+]c(O)nc1OC(F)(F)F	N	200.9
O=C(Nc1ccno1)n1nc(O)[nH+]c1OC(F)(F)F	N	199.6
Oc1nc(OC(F)(F)F)n(C(=[OH+])Nc2ccno2)n1	O	196.5
O=C(Nc1ccno1)n1nc([OH2+])nc1OC(F)(F)F	O	156.8

O=C(Nc1ccns1)c1cc[nH]n1

ion formed	atom	proton affinity (kcal/mol)
O=C(Nc1cc[nH+]s1)c1cc[nH]n1	N	230.1
[OH+]=C(Nc1ccns1)c1cc[nH]n1	O	208.8
O=C(Nc1ccns1)c1cc[nH][nH+]1	N	205.4

O=C(Nc1ccns1)c1nnn[nH]1

ion formed	atom	proton affinity (kcal/mol)
O=C(Nc1cc[nH+]s1)c1nnn[nH]1	N	216.8
O=C(Nc1ccns1)c1n[nH+]n[nH]1	N	196.1
O=C(Nc1ccns1)c1[nH]nn[nH+]1	N	194.6
[OH+]=C(Nc1ccns1)c1nnn[nH]1	O	187.2
O=C(Nc1ccns1)c1nn[nH+][nH]1	N	182.4

O=C(Nc1ccoc1)NC1CCC(CCO)C1

ion formed	atom	proton affinity (kcal/mol)
OCCC1CCC(NC(=[OH+])Nc2ccoc2)C1	O	227.7